**Computed proton affinities of CC(=O)Nc1cccc(C(=O)CC(=O)O)c1 (gas phase, 298.15 K, ±0.03 eV)**

ion formed: atom; proton affinity (eV)
CC(=[OH+])Nc1cccc(C(=O)CC(=O)O)c1: O; 9.098
CC(=O)Nc1cccc(C(=[OH+])CC(=O)O)c1: O; 8.926